Conformers (calculated, isolated molecules, atoms numbered as in the SMILES, hydrogens last, ±0.1 kcal/mol):

C#Cc1cc(S(N)(=O)=O)c(Oc2ccccn2)s1

conformer	shape	ΔE (kcal/mol)
1	C4-C5-S6-N7 -85°; C5-S6-N7-H21 73°; C5-C10-O11-C12 -71°; C10-O11-C12-C13 178°; hydrogen bond N7-H···N17 2.19 Å	0.00
2	C4-C5-S6-N7 78°; C5-S6-N7-H21 78°; C5-C10-O11-C12 70°; C10-O11-C12-C13 -178°	1.65
3	C4-C5-S6-N7 137°; C5-S6-N7-H21 -65°; C5-C10-O11-C12 -66°; C10-O11-C12-C13 -51°; hydrogen bond N7-H···N17 2.14 Å	1.86
4	C4-C5-S6-N7 94°; C5-S6-N7-H21 -117°; C5-C10-O11-C12 -88°; C10-O11-C12-C13 171°	2.83

C#Cc1cc(S(N)(=O)=O)cc2cncnc12

conformer	shape	ΔE (kcal/mol)
1	C4-C5-S6-N7 -71°; C5-S6-N7-H19 127°	0.00
2	C4-C5-S6-N7 -80°; C5-S6-N7-H19 -66°	0.35